Electron affinities of radicals, calculated (gas phase, 298.15 K, machine-learned potential, ±2 kJ/mol)

radical,anion,electron affinity (kJ/mol)
C#CC=C[N]C(C=C)c1ccc(F)cc1,C#CC=C[N-]C(C=C)c1ccc(F)cc1,195
C=CCCC([CH]C=O)SC,C=CCCC([CH-]C=O)SC,204
[CH2]C(=O)OCC(=O)C=C(O)OC,[CH2-]C(=O)OCC(=O)C=C(O)OC,215
[C]#CC=CNC(C=C)c1ccc(F)cc1,[C-]#CC=CNC(C=C)c1ccc(F)cc1,264
COC([O])=CC(=O)COC(C)=O,COC([O-])=CC(=O)COC(C)=O,292
NC(=O)[N]C(=S)Nc1ccccc1,NC(=O)[N-]C(=S)Nc1ccccc1,305
NC(=O)NC(=S)[N]c1ccccc1,NC(=O)NC(=S)[N-]c1ccccc1,332
CC(C)c1ccc2c(c1)[N]C(C=O)=N2,CC(C)c1ccc2nc(C=O)[n-]c2c1,343
[NH]C(=O)NC(=S)Nc1ccccc1,[NH-]C(=O)NC(=S)Nc1ccccc1,369